# Conformers, calculated (isolated molecules, atoms numbered as in the SMILES, hydrogens last, from a machine-learned potential, ±0.004 eV)

## CS(=O)(=O)C/C=C\c1cccc(S)c1

conformer: shape | relative energy (eV)
1: C1-S2-C5-C6 174°; S2-C5-C6-C7 113°; C6-C7-C8-C9 134°; C11-C12-S13-H25 176° | 0.000
2: C1-S2-C5-C6 -54°; S2-C5-C6-C7 -108°; C6-C7-C8-C9 -137°; C11-C12-S13-H25 178° | 0.009
3: C1-S2-C5-C6 -67°; S2-C5-C6-C7 108°; C6-C7-C8-C9 52°; C11-C12-S13-H25 3° | 0.038
4: C1-S2-C5-C6 -66°; S2-C5-C6-C7 110°; C6-C7-C8-C9 -129°; C11-C12-S13-H25 3° | 0.041
5: C1-S2-C5-C6 -66°; S2-C5-C6-C7 108°; C6-C7-C8-C9 53°; C11-C12-S13-H25 -180° | 0.041

## CS(=O)(=O)C/C=C/c1cccc([N+](=O)[O-])c1

1: C1-S2-C5-C6 -66°; S2-C5-C6-C7 117°; C6-C7-C8-C9 8°; C11-C12-N13-O14 -179° | 0.000
2: C1-S2-C5-C6 -66°; S2-C5-C6-C7 118°; C6-C7-C8-C9 -170°; C11-C12-N13-O14 1° | 0.016
3: C1-S2-C5-C6 -56°; S2-C5-C6-C7 -81°; C6-C7-C8-C9 -168°; C11-C12-N13-O14 -1° | 0.043

## CS(=O)(=O)c1cccc(/C=C/CBr)c1

1: C1-S2-C5-C6 -90°; C8-C9-C10-C11 -178°; C10-C11-C12-Br13 114° | 0.000
2: C1-S2-C5-C6 86°; C8-C9-C10-C11 168°; C10-C11-C12-Br13 -113° | 0.000
3: C1-S2-C5-C6 89°; C8-C9-C10-C11 12°; C10-C11-C12-Br13 115° | 0.005
4: C1-S2-C5-C6 84°; C8-C9-C10-C11 166°; C10-C11-C12-Br13 112° | 0.012

## CS(=O)(=O)c1cccc(/C=C/CC=O)c1

1: C1-S2-C5-C6 -93°; C8-C9-C10-C11 170°; C10-C11-C12-C13 126°; C11-C12-C13-O14 2° | 0.000
2: C1-S2-C5-C6 88°; C8-C9-C10-C11 -4°; C10-C11-C12-C13 129°; C11-C12-C13-O14 3° | 0.001
3: C1-S2-C5-C6 -88°; C8-C9-C10-C11 21°; C10-C11-C12-C13 131°; C11-C12-C13-O14 5° | 0.001
4: C1-S2-C5-C6 -90°; C8-C9-C10-C11 13°; C10-C11-C12-C13 108°; C11-C12-C13-O14 115° | 0.016
5: C1-S2-C5-C6 -89°; C8-C9-C10-C11 172°; C10-C11-C12-C13 105°; C11-C12-C13-O14 112° | 0.020

## CS(=O)(=O)c1cccc(/C=C\CC=O)c1

1: C1-S2-C5-C6 -101°; C8-C9-C10-C11 -140°; C10-C11-C12-C13 -100°; C11-C12-C13-O14 11° | 0.000
2: C1-S2-C5-C6 -111°; C8-C9-C10-C11 131°; C10-C11-C12-C13 103°; C11-C12-C13-O14 -125° | 0.003
3: C1-S2-C5-C6 -90°; C8-C9-C10-C11 -49°; C10-C11-C12-C13 103°; C11-C12-C13-O14 -12° | 0.040
4: C1-S2-C5-C6 90°; C8-C9-C10-C11 -48°; C10-C11-C12-C13 103°; C11-C12-C13-O14 -13° | 0.048

## CS(=O)(=O)c1cccc(/C=C/CCN)c1

1: C1-S2-C5-C6 86°; C8-C9-C10-C11 164°; C10-C11-C12-C13 110°; C11-C12-C13-N14 -65°; C12-C13-N14-H28 -179° | 0.000
2: C1-S2-C5-C6 83°; C8-C9-C10-C11 167°; C10-C11-C12-C13 -111°; C11-C12-C13-N14 66°; C12-C13-N14-H28 -62° | 0.008
3: C1-S2-C5-C6 91°; C8-C9-C10-C11 -14°; C10-C11-C12-C13 113°; C11-C12-C13-N14 -65°; C12-C13-N14-H28 180° | 0.017
4: C1-S2-C5-C6 88°; C8-C9-C10-C11 15°; C10-C11-C12-C13 -110°; C11-C12-C13-N14 65°; C12-C13-N14-H28 62° | 0.025
5: C1-S2-C5-C6 -86°; C8-C9-C10-C11 167°; C10-C11-C12-C13 -120°; C11-C12-C13-N14 -177°; C12-C13-N14-H28 -68° | 0.044